Bond lengths and angles, computed (isolated molecules, atoms numbered as in the SMILES, hydrogens last):

**COC(=O)[C@H]1CC[C@H]1CF**

| bond | length (Å) |
| --- | --- |
| C1-O2 | 1.432 |
| O2-C3 | 1.340 |
| C3=O4 | 1.207 |
| C3-C5 | 1.499 |
| C5-C6 | 1.540 |
| C6-C7 | 1.544 |
| C7-C8 | 1.548 |
| C8-C9 | 1.504 |
| C9-F10 | 1.392 |
| C8-C5 | 1.563 |
| C1-H11 | 1.087 |
| C1-H12 | 1.084 |
| C1-H13 | 1.087 |
| C5-H14 | 1.087 |
| C6-H15 | 1.087 |
| C6-H16 | 1.088 |
| C7-H17 | 1.089 |
| C7-H18 | 1.087 |
| C8-H19 | 1.088 |
| C9-H20 | 1.090 |
| C9-H21 | 1.090 |

| angle | value (degrees) |
| --- | --- |
| C1-O2-C3 | 114.3 |
| O2-C3-O4 | 123.6 |
| O2-C3-C5 | 111.7 |
| O4-C3-C5 | 124.6 |
| C3-C5-C6 | 117.4 |
| C3-C5-C8 | 116.3 |
| C6-C5-C8 | 88.6 |
| C5-C6-C7 | 89.1 |
| C6-C7-C8 | 89.0 |
| C7-C8-C9 | 111.6 |
| C7-C8-C5 | 88.2 |
| C9-C8-C5 | 114.3 |
| C8-C9-F10 | 109.7 |

**COC(=O)[C@H]1CC[C@@H]1CO**

| bond | length (Å) |
| --- | --- |
| C1-O2 | 1.435 |
| O2-C3 | 1.335 |
| C3=O4 | 1.211 |
| C3-C5 | 1.495 |
| C5-C6 | 1.539 |
| C6-C7 | 1.547 |
| C7-C8 | 1.544 |
| C8-C9 | 1.507 |
| C9-O10 | 1.413 |
| C8-C5 | 1.548 |
| C1-H11 | 1.086 |
| C1-H12 | 1.083 |
| C1-H13 | 1.086 |
| C5-H14 | 1.094 |
| C6-H15 | 1.088 |
| C6-H16 | 1.086 |
| C7-H17 | 1.086 |
| C7-H18 | 1.090 |
| C8-H19 | 1.092 |
| C9-H20 | 1.091 |
| C9-H21 | 1.098 |
| O10-H22 | 0.966 |

| angle | value (degrees) |
| --- | --- |
| C1-O2-C3 | 114.7 |
| O2-C3-O4 | 123.4 |
| O2-C3-C5 | 113.4 |
| O4-C3-C5 | 123.3 |
| C3-C5-C6 | 122.7 |
| C3-C5-C8 | 117.1 |
| C6-C5-C8 | 88.7 |
| C5-C6-C7 | 87.5 |
| C6-C7-C8 | 88.6 |
| C7-C8-C9 | 120.3 |
| C7-C8-C5 | 87.2 |
| C9-C8-C5 | 117.9 |
| C8-C9-O10 | 112.3 |

**COC(=O)[C@H]1CC[C@H]1Cl**

| bond | length (Å) |
| --- | --- |
| C1-O2 | 1.433 |
| O2-C3 | 1.339 |
| C3=O4 | 1.205 |
| C3-C5 | 1.504 |
| C5-C6 | 1.546 |
| C6-C7 | 1.546 |
| C7-C8 | 1.530 |
| C8-Cl9 | 1.775 |
| C8-C5 | 1.552 |
| C1-H10 | 1.087 |
| C1-H11 | 1.086 |
| C1-H12 | 1.083 |
| C5-H13 | 1.086 |
| C6-H14 | 1.087 |
| C6-H15 | 1.085 |
| C7-H16 | 1.087 |
| C7-H17 | 1.086 |
| C8-H18 | 1.086 |

| angle | value (degrees) |
| --- | --- |
| C1-O2-C3 | 114.3 |
| O2-C3-O4 | 123.9 |
| O2-C3-C5 | 110.9 |
| O4-C3-C5 | 125.2 |
| C3-C5-C6 | 112.5 |
| C3-C5-C8 | 111.6 |
| C6-C5-C8 | 86.7 |
| C5-C6-C7 | 89.3 |
| C6-C7-C8 | 87.5 |
| C7-C8-Cl9 | 118.2 |
| C7-C8-C5 | 89.6 |
| Cl9-C8-C5 | 118.9 |

**COC(=O)[C@H]1CC[C@@H]1Cl**

| bond | length (Å) |
| --- | --- |
| C1-O2 | 1.433 |
| O2-C3 | 1.339 |
| C3=O4 | 1.206 |
| C3-C5 | 1.498 |
| C5-C6 | 1.552 |
| C6-C7 | 1.546 |
| C7-C8 | 1.530 |
| C8-Cl9 | 1.772 |
| C8-C5 | 1.536 |
| C1-H10 | 1.083 |
| C1-H11 | 1.087 |
| C1-H12 | 1.086 |
| C5-H13 | 1.087 |
| C6-H14 | 1.088 |
| C6-H15 | 1.085 |
| C7-H16 | 1.086 |
| C7-H17 | 1.088 |
| C8-H18 | 1.087 |

| angle | value (degrees) |
| --- | --- |
| C1-O2-C3 | 114.3 |
| O2-C3-O4 | 123.7 |
| O2-C3-C5 | 112.4 |
| O4-C3-C5 | 123.9 |
| C3-C5-C6 | 117.4 |
| C3-C5-C8 | 116.3 |
| C6-C5-C8 | 86.3 |
| C5-C6-C7 | 88.3 |
| C6-C7-C8 | 86.7 |
| C7-C8-Cl9 | 118.8 |
| C7-C8-C5 | 89.5 |
| Cl9-C8-C5 | 117.8 |

**COC(=O)[C@H]1CC[C@H]1N(C)C**

| bond | length (Å) |
| --- | --- |
| C1-O2 | 1.431 |
| O2-C3 | 1.345 |
| C3=O4 | 1.205 |
| C3-C5 | 1.503 |
| C5-C6 | 1.543 |
| C6-C7 | 1.543 |
| C7-C8 | 1.538 |
| C8-N9 | 1.443 |
| N9-C10 | 1.453 |
| N9-C11 | 1.454 |
| C8-C5 | 1.561 |
| C1-H12 | 1.087 |
| C1-H13 | 1.087 |
| C1-H14 | 1.084 |
| C5-H15 | 1.087 |
| C6-H16 | 1.088 |
| C6-H17 | 1.086 |
| C7-H18 | 1.087 |
| C7-H19 | 1.088 |
| C8-H20 | 1.103 |
| C10-H21 | 1.089 |
| C10-H22 | 1.088 |
| C10-H23 | 1.102 |
| C11-H24 | 1.089 |
| C11-H25 | 1.087 |
| C11-H26 | 1.102 |

| angle | value (degrees) |
| --- | --- |
| C1-O2-C3 | 114.2 |
| O2-C3-O4 | 123.2 |
| O2-C3-C5 | 111.2 |
| O4-C3-C5 | 125.7 |
| C3-C5-C6 | 112.0 |
| C3-C5-C8 | 110.6 |
| C6-C5-C8 | 87.2 |
| C5-C6-C7 | 88.9 |
| C6-C7-C8 | 88.1 |
| C7-C8-N9 | 118.6 |
| C7-C8-C5 | 88.5 |
| N9-C8-C5 | 118.1 |
| C8-N9-C10 | 110.4 |
| C8-N9-C11 | 110.2 |

**COC(=O)[C@H]1CC[C@H]1OC(C)=O**

| bond | length (Å) |
| --- | --- |
| C1-O2 | 1.431 |
| O2-C3 | 1.341 |
| C3=O4 | 1.205 |
| C3-C5 | 1.504 |
| C5-C6 | 1.547 |
| C6-C7 | 1.546 |
| C7-C8 | 1.531 |
| C8-O9 | 1.425 |
| O9-C10 | 1.349 |
| C10-C11 | 1.498 |
| C10=O12 | 1.204 |
| C8-C5 | 1.545 |
| C1-H13 | 1.087 |
| C1-H14 | 1.084 |
| C1-H15 | 1.087 |
| C5-H16 | 1.086 |
| C6-H17 | 1.085 |
| C6-H18 | 1.087 |
| C7-H19 | 1.085 |
| C7-H20 | 1.088 |
| C8-H21 | 1.088 |
| C11-H22 | 1.084 |
| C11-H23 | 1.088 |
| C11-H24 | 1.088 |

| angle | value (degrees) |
| --- | --- |
| C1-O2-C3 | 114.3 |
| O2-C3-O4 | 123.6 |
| O2-C3-C5 | 111.0 |
| O4-C3-C5 | 125.4 |
| C3-C5-C6 | 112.6 |
| C3-C5-C8 | 111.0 |
| C6-C5-C8 | 87.1 |
| C5-C6-C7 | 89.2 |
| C6-C7-C8 | 87.7 |
| C7-C8-O9 | 118.5 |
| C7-C8-C5 | 89.9 |
| O9-C8-C5 | 113.6 |
| C8-O9-C10 | 114.7 |
| O9-C10-C11 | 111.0 |